Bond lengths and angles (calculated, isolated molecules, atoms numbered as in the SMILES, hydrogens last)

COCO[C@@H]1C[C@@H](C(F)(F)F)S[C@]2(C(F)F)CCCC[C@H]12:

bond: length (Å)
C1-O2: 1.418
O2-C3: 1.393
C3-O4: 1.403
O4-C5: 1.428
C5-C6: 1.522
C6-C7: 1.522
C7-C8: 1.515
C8-F9: 1.344
C8-F10: 1.337
C8-F11: 1.330
C7-S12: 1.814
S12-C13: 1.832
C13-C14: 1.525
C14-F15: 1.357
C14-F16: 1.365
C13-C17: 1.542
C17-C18: 1.532
C18-C19: 1.539
C19-C20: 1.522
C20-C21: 1.529
C21-C5: 1.527
C21-C13: 1.556
C1-H22: 1.090
C1-H23: 1.093
C1-H24: 1.085
C3-H25: 1.092
C3-H26: 1.091
C5-H27: 1.093
C6-H28: 1.090
C6-H29: 1.089
C7-H30: 1.090
C14-H31: 1.089
C17-H32: 1.089
C17-H33: 1.093
C18-H34: 1.090
C18-H35: 1.087
C19-H36: 1.091
C19-H37: 1.090
C20-H38: 1.092
C20-H39: 1.091
C21-H40: 1.094

angle: value (degrees)
C1-O2-C3: 112.5
O2-C3-O4: 113.3
C3-O4-C5: 113.4
O4-C5-C6: 111.0
O4-C5-C21: 109.4
C6-C5-C21: 112.2
C5-C6-C7: 111.3
C6-C7-C8: 111.5
C6-C7-S12: 114.8
C8-C7-S12: 111.1
C7-C8-F9: 109.8
C7-C8-F10: 111.4
C7-C8-F11: 113.6
F9-C8-F10: 106.9

COCO[C@@H]1C[C@@H](Cl)[C@H](NC(=O)Nc2cncc(C(F)(F)F)c2)S1:

bond: length (Å)
C1-O2: 1.421
O2-C3: 1.405
C3-O4: 1.398
O4-C5: 1.424
C5-C6: 1.538
C6-C7: 1.514
C7-Cl8: 1.787
C7-C9: 1.531
C9-N10: 1.448
N10-C11: 1.364
C11=O12: 1.217
C11-N13: 1.389
N13-C14: 1.399
C14:C15: 1.399
C15:N16: 1.331
N16:C17: 1.333
C17:C18: 1.390
C18-C19: 1.500
C19-F20: 1.334
C19-F21: 1.336
C19-F22: 1.343
C18:C23: 1.385
C9-S24: 1.809
S24-C5: 1.833
C23:C14: 1.392
C1-H25: 1.091
C1-H26: 1.091
C1-H27: 1.088
C3-H28: 1.090
C3-H29: 1.087
C5-H30: 1.086
C6-H31: 1.088
C6-H32: 1.089
C7-H33: 1.087
C9-H34: 1.086
N10-H35: 1.013
N13-H36: 1.006
C15-H37: 1.084
C17-H38: 1.082
C23-H39: 1.079

angle: value (degrees)
C1-O2-C3: 113.3
O2-C3-O4: 114.0
C3-O4-C5: 118.4
O4-C5-C6: 112.2
O4-C5-S24: 115.7
C6-C5-S24: 106.9
C5-C6-C7: 109.3
C6-C7-Cl8: 110.9
C6-C7-C9: 106.1
Cl8-C7-C9: 110.2
C7-C9-N10: 111.0
C7-C9-S24: 104.7
N10-C9-S24: 111.7
C9-N10-C11: 118.1

COCO[C@@H]1C[C@H](Cl)[C@@H](NC(=O)Nc2cncc(C(F)(F)F)c2)S1:

bond: length (Å)
C1-O2: 1.422
O2-C3: 1.387
C3-O4: 1.412
O4-C5: 1.398
C5-C6: 1.521
C6-C7: 1.512
C7-Cl8: 1.781
C7-C9: 1.526
C9-N10: 1.438
N10-C11: 1.387
C11=O12: 1.213
C11-N13: 1.374
N13-C14: 1.397
C14:C15: 1.402
C15:N16: 1.325
N16:C17: 1.337
C17:C18: 1.386
C18-C19: 1.500
C19-F20: 1.335
C19-F21: 1.340
C19-F22: 1.337
C18:C23: 1.391
C9-S24: 1.843
S24-C5: 1.850
C23:C14: 1.389
C1-H25: 1.089
C1-H26: 1.092
C1-H27: 1.085
C3-H28: 1.091
C3-H29: 1.091
C5-H30: 1.093
C6-H31: 1.091
C6-H32: 1.088
C7-H33: 1.088
C9-H34: 1.088
N10-H35: 1.007
N13-H36: 1.013
C15-H37: 1.086
C17-H38: 1.080
C23-H39: 1.078

angle: value (degrees)
C1-O2-C3: 112.9
O2-C3-O4: 113.1
C3-O4-C5: 113.2
O4-C5-C6: 108.7
O4-C5-S24: 113.2
C6-C5-S24: 106.0
C5-C6-C7: 107.5
C6-C7-Cl8: 112.0
C6-C7-C9: 106.5
Cl8-C7-C9: 110.2
C7-C9-N10: 116.8
C7-C9-S24: 104.0
N10-C9-S24: 113.4
C9-N10-C11: 127.9

COCO[C@@H]1C[C@H](Cl)[C@H](NC(=O)Nc2cncc(C(F)(F)F)c2)S1:

bond: length (Å)
C1-O2: 1.419
O2-C3: 1.387
C3-O4: 1.414
O4-C5: 1.424
C5-C6: 1.533
C6-C7: 1.529
C7-Cl8: 1.781
C7-C9: 1.528
C9-N10: 1.434
N10-C11: 1.372
C11=O12: 1.214
C11-N13: 1.382
N13-C14: 1.396
C14:C15: 1.402
C15:N16: 1.325
N16:C17: 1.337
C17:C18: 1.385
C18-C19: 1.500
C19-F20: 1.339
C19-F21: 1.339
C19-F22: 1.335
C18:C23: 1.391
C9-S24: 1.822
S24-C5: 1.829
C23:C14: 1.389
C1-H25: 1.090
C1-H26: 1.093
C1-H27: 1.085
C3-H28: 1.090
C3-H29: 1.092
C5-H30: 1.088
C6-H31: 1.089
C6-H32: 1.087
C7-H33: 1.086
C9-H34: 1.086
N10-H35: 1.008
N13-H36: 1.005
C15-H37: 1.086
C17-H38: 1.080
C23-H39: 1.077

angle: value (degrees)
C1-O2-C3: 112.8
O2-C3-O4: 112.7
C3-O4-C5: 113.2
O4-C5-C6: 107.0
O4-C5-S24: 111.7
C6-C5-S24: 107.1
C5-C6-C7: 108.7
C6-C7-Cl8: 111.9
C6-C7-C9: 107.5
Cl8-C7-C9: 112.5
C7-C9-N10: 113.0
C7-C9-S24: 100.6
N10-C9-S24: 113.0
C9-N10-C11: 119.9

COCO[C@@H]1C[C@H](S)N[C@H](C(F)(F)F)C[C@@H]1C(=O)O:

bond: length (Å)
C1-O2: 1.418
O2-C3: 1.394
C3-O4: 1.402
O4-C5: 1.426
C5-C6: 1.528
C6-C7: 1.527
C7-S8: 1.824
C7-N9: 1.448
N9-C10: 1.447
C10-C11: 1.520
C11-F12: 1.331
C11-F13: 1.344
C11-F14: 1.336
C10-C15: 1.536
C15-C16: 1.535
C16-C17: 1.513
C17=O18: 1.207
C17-O19: 1.341
C16-C5: 1.541
C1-H20: 1.085
C1-H21: 1.090
C1-H22: 1.093
C3-H23: 1.092
C3-H24: 1.092
C5-H25: 1.095
C6-H26: 1.092
C6-H27: 1.092
C7-H28: 1.091
S8-H29: 1.338
N9-H30: 1.014
C10-H31: 1.092
C15-H32: 1.089
C15-H33: 1.090
C16-H34: 1.090
O19-H35: 0.966

angle: value (degrees)
C1-O2-C3: 112.5
O2-C3-O4: 113.0
C3-O4-C5: 113.0
O4-C5-C6: 108.9
O4-C5-C16: 107.2
C6-C5-C16: 114.8
C5-C6-C7: 114.0
C6-C7-S8: 111.3
C6-C7-N9: 116.3
S8-C7-N9: 105.1
C7-N9-C10: 114.1
N9-C10-C11: 108.4
N9-C10-C15: 116.5
C11-C10-C15: 109.5

COCO[C@@H]1CC[C@@]2(Cl)[C@@H](CCN2C#N)[C@@H]1/C=N/O:

bond: length (Å)
C1-O2: 1.417
O2-C3: 1.393
C3-O4: 1.403
O4-C5: 1.427
C5-C6: 1.525
C6-C7: 1.530
C7-C8: 1.509
C8-Cl9: 1.856
C8-C10: 1.522
C10-C11: 1.527
C11-C12: 1.542
C12-N13: 1.485
N13-C14: 1.337
C14#N15: 1.162
C10-C16: 1.517
C16-C17: 1.493
C17=N18: 1.273
N18-O19: 1.403
C16-C5: 1.550
N13-C8: 1.428
C1-H20: 1.090
C1-H21: 1.093
C1-H22: 1.085
C3-H23: 1.090
C3-H24: 1.092
C5-H25: 1.093
C6-H26: 1.090
C6-H27: 1.089
C7-H28: 1.092
C7-H29: 1.089
C10-H30: 1.094
C11-H31: 1.089
C11-H32: 1.085
C12-H33: 1.089
C12-H34: 1.087
C16-H35: 1.094
C17-H36: 1.089
O19-H37: 0.960

angle: value (degrees)
C1-O2-C3: 112.6
O2-C3-O4: 113.0
C3-O4-C5: 114.2
O4-C5-C6: 108.0
O4-C5-C16: 109.2
C6-C5-C16: 111.9
C5-C6-C7: 112.5
C6-C7-C8: 109.3
C7-C8-Cl9: 107.6
C7-C8-C10: 112.8
C7-C8-N13: 117.1
Cl9-C8-C10: 109.6
Cl9-C8-N13: 108.5
C10-C8-N13: 100.9